Effects of one substituent, computed (isolated molecules, 298.15 K, from a machine-learned potential, ±0.6 kcal/mol):

Bond dissociation enthalpy

substituent,molecule,product,bond dissociation enthalpy (kcal/mol)
tert-butyl,CC(C)(C)C(S)NC(=O)c1ccccc1,CC(C)(C)C(S)NC(=O)c1c[c]ccc1 + [H],112.8
phenyl,O=C(NC(S)c1ccccc1)c1ccccc1,O=C(NC(S)c1ccccc1)c1c[c]ccc1 + [H],112.8
dimethylamino,CN(C)C(S)NC(=O)c1ccccc1,CN(C)C(S)NC(=O)c1c[c]ccc1 + [H],112.8
cyclopropyl,O=C(NC(S)C1CC1)c1ccccc1,O=C(NC(S)C1CC1)c1c[c]ccc1 + [H],112.9
methoxycarbonyl,COC(=O)C(S)NC(=O)c1ccccc1,COC(=O)C(S)NC(=O)c1c[c]ccc1 + [H],112.9
methyl,CC(S)NC(=O)c1ccccc1,CC(S)NC(=O)c1c[c]ccc1 + [H],112.9
methoxy,COC(S)NC(=O)c1ccccc1,COC(S)NC(=O)c1c[c]ccc1 + [H],112.9
vinyl,C=CC(S)NC(=O)c1ccccc1,C=CC(S)NC(=O)c1c[c]ccc1 + [H],112.9
acetoxy,CC(=O)OC(S)NC(=O)c1ccccc1,CC(=O)OC(S)NC(=O)c1c[c]ccc1 + [H],112.9
ethynyl,C#CC(S)NC(=O)c1ccccc1,C#CC(S)NC(=O)c1c[c]ccc1 + [H],112.9
amino,NC(S)NC(=O)c1ccccc1,NC(S)NC(=O)c1c[c]ccc1 + [H],113.0
acetamido,CC(=O)NC(S)NC(=O)c1ccccc1,CC(=O)NC(S)NC(=O)c1c[c]ccc1 + [H],113.0
ethyl,CCC(S)NC(=O)c1ccccc1,CCC(S)NC(=O)c1c[c]ccc1 + [H],113.0
methylthio,CSC(S)NC(=O)c1ccccc1,CSC(S)NC(=O)c1c[c]ccc1 + [H],113.0
hydroxymethyl,O=C(NC(S)CO)c1ccccc1,O=C(NC(S)CO)c1c[c]ccc1 + [H],113.0
formyl,O=CC(S)NC(=O)c1ccccc1,O=CC(S)NC(=O)c1c[c]ccc1 + [H],113.0
bromo,O=C(NC(S)Br)c1ccccc1,O=C(NC(S)Br)c1c[c]ccc1 + [H],113.1
methylsulfonyl,CS(=O)(=O)C(S)NC(=O)c1ccccc1,CS(=O)(=O)C(S)NC(=O)c1c[c]ccc1 + [H],113.1
chloro,O=C(NC(S)Cl)c1ccccc1,O=C(NC(S)Cl)c1c[c]ccc1 + [H],113.1
cyano,N#CC(S)NC(=O)c1ccccc1,N#CC(S)NC(=O)c1c[c]ccc1 + [H],113.1

Oxime formation with NO

substituent,molecule,product,reaction enthalpy (kcal/mol)
aminomethyl,NCCC(=O)COS(=O)(=O)O,NCCC(COS(=O)(=O)O)=NO + O,-14.9
carbamoyl,NC(=O)CC(=O)COS(=O)(=O)O,NC(=O)CC(COS(=O)(=O)O)=NO + O,-12.2
amino,NCC(=O)COS(=O)(=O)O,NCC(COS(=O)(=O)O)=NO + O,-11.7
H,CC(=O)COS(=O)(=O)O,CC(COS(=O)(=O)O)=NO + O,-10.7
trifluoromethyl,O=C(COS(=O)(=O)O)CC(F)(F)F,O=S(=O)(O)OCC(CC(F)(F)F)=NO + O,-10.1
methyl,CCC(=O)COS(=O)(=O)O,CCC(COS(=O)(=O)O)=NO + O,-7.4

Proton affinity

substituent,molecule,product,proton affinity (kcal/mol)
chloro,CP(C)CC(=N)Cl,CP(C)CC(=[NH2+])Cl,215.3
difluoromethyl,CP(C)CC(=N)C(F)F,CP(C)CC(=[NH2+])C(F)F,216.6
H,CP(C)CC=N,CP(C)CC=[NH2+],222.8
4-cyanophenyl,CP(C)CC(=N)c1ccc(C#N)cc1,CP(C)CC(=[NH2+])c1ccc(C#N)cc1,224.9
silyl,CP(C)CC(=N)[SiH3],CP(C)CC(=[NH2+])[SiH3],227.0
4-chlorophenyl,CP(C)CC(=N)c1ccc(Cl)cc1,CP(C)CC(=[NH2+])c1ccc(Cl)cc1,231.7
tert-butyl,CP(C)CC(=N)C(C)(C)C,CP(C)CC(=[NH2+])C(C)(C)C,234.7
4-methylphenyl,Cc1ccc(C(=N)CP(C)C)cc1,Cc1ccc(C(=[NH2+])CP(C)C)cc1,236.3
amino,CP(C)CC(=N)N,CP(C)CC(N)=[NH2+],237.1